Calculated enthalpies of homolysis (isolated molecules, 298.15 K, some bonds left out, machine-learned potential, ±2 kJ/mol)

**C=C(C)C1(C)OCCO1**

bond,radicals formed,enthalpy of homolysis (kJ/mol)
C-C,C=C(C)[C]1OCCO1 + [CH3],317
C-H,[CH2]C(=C)C1(C)OCCO1 + [H],370
C-C,C=[C]C + C[C]1OCCO1,393
C-H,C=C(C)C1(C)O[CH]CO1 + [H],398
C-C,C=[C]C1(C)OCCO1 + [CH3],423
C-H,[CH2]C1(C(=C)C)OCCO1 + [H],436
C-H,[CH]=C(C)C1(C)OCCO1 + [H],467

**C=Cc1cc2cccc(Br)c2[nH]1**

bond,radicals formed,enthalpy of homolysis (kJ/mol)
C-Br,C=Cc1cc2ccc[c]c2[nH]1 + [Br],354
N-H,C=CC1=Cc2cccc(Br)c2[N]1 + [H],393
C-H,C=[C]c1cc2cccc(Br)c2[nH]1 + [H],434
C-H,[CH]=Cc1cc2cccc(Br)c2[nH]1 + [H],465
C-H,C=Cc1cc2c[c]cc(Br)c2[nH]1 + [H],473
C-H,C=Cc1cc2[c]ccc(Br)c2[nH]1 + [H],476
C-H,C=Cc1cc2cc[c]c(Br)c2[nH]1 + [H],478
C-H,C=Cc1[c]c2cccc(Br)c2[nH]1 + [H],502
C-C,[CH]=C + Brc1cccc2c[c][nH]c12,524

**CC(=O)Nc1cnn(C(F)(F)F)c1**

bond,radicals formed,enthalpy of homolysis (kJ/mol)
C-N,C[C]=O + [NH]c1cnn(C(F)(F)F)c1,353
C-C,[CH3] + O=[C]Nc1cnn(C(F)(F)F)c1,377
C-N,CC(=O)NC1=C[N]N=C1 + F[C](F)F,384
N-H,CC(=O)[N]c1cnn(C(F)(F)F)c1 + [H],400
C-H,[CH2]C(=O)Nc1cnn(C(F)(F)F)c1 + [H],410
C-N,CC([NH])=O + FC(F)(F)n1c[c]cn1,486
C-H,CC(=O)Nc1[c]nn(C(F)(F)F)c1 + [H],493
C-H,CC(=O)Nc1[c]n(C(F)(F)F)nc1 + [H],510
C-F,CC(=O)Nc1cnn([C](F)F)c1 + [F],520

**C#CC1CCN(OC)C1**

bond,radicals formed,enthalpy of homolysis (kJ/mol)
N-O,C#CC1CC[N]C1 + C[O],218
C-O,C#CC1CCN([O])C1 + [CH3],222
C-H,C#C[C]1CCN(OC)C1 + [H],363
C-H,C#CC1C[CH]N(OC)C1 + [H],393
C-H,C#CC1[CH]N(OC)CC1 + [H],396
C-H,C#CC1CCN(O[CH2])C1 + [H],403
C-H,C#CC1[CH]CN(OC)C1 + [H],414
C-C,[C]#C + CON1C[CH]CC1,515
C-H,[C]#CC1CCN(OC)C1 + [H],556

**CN(C=CCC#N)CC(C)(C)C**

bond,radicals formed,enthalpy of homolysis (kJ/mol)
C-N,[CH3] + CC(C)(C)C[N]C=CCC#N,281
C-N,C[N]C=CCC#N + [CH2]C(C)(C)C,291
C-H,CN(C=C[CH]C#N)CC(C)(C)C + [H],317
C-C,[CH2]N(C)C=CCC#N + C[C](C)C,325
C-C,C[C](C)CN(C)C=CCC#N + [CH3],362
C-H,[CH2]N(C=CCC#N)CC(C)(C)C + [H],378
C-H,CN([CH]C(C)(C)C)C=CCC#N + [H],395
C-N,C[N]CC(C)(C)C + [CH]=CCC#N,401
C-C,[CH]=CN(C)CC(C)(C)C + [CH2]C#N,402
C-H,[CH2]C(C)(C)CN(C)C=CCC#N + [H],426
C-C,[CH2]C=CN(C)CC(C)(C)C + [C]#N,439
C-H,CN([C]=CCC#N)CC(C)(C)C + [H],444
C-H,CN(C=[C]CC#N)CC(C)(C)C + [H],470

**C=Cc1cc(N)[nH]n1**

bond,radicals formed,enthalpy of homolysis (kJ/mol)
N-H,C=Cc1cc([NH])[nH]n1 + [H],353
N-H,C=CC1=N[N]C(N)=C1 + [H],369
C-H,C=[C]c1cc(N)[nH]n1 + [H],449
C-N,C=Cc1c[c][nH]n1 + [NH2],455
C-H,[CH]=Cc1cc(N)[nH]n1 + [H],466
C-H,C=Cc1[c]c(N)[nH]n1 + [H],504
C-C,[CH]=C + Nc1c[c]n[nH]1,509

**CN(C)COCOCS(C)=O**

bond,radicals formed,enthalpy of homolysis (kJ/mol)
C-S,[CH2]OCOCN(C)C + C[S]=O,211
C-S,CN(C)COCOC[S]=O + [CH3],234
C-O,[CH2]N(C)C + CS(=O)COC[O],333
C-N,[CH3] + C[N]COCOCS(C)=O,338
C-N,C[N]C + [CH2]OCOCS(C)=O,344
C-O,CN(C)COC[O] + [CH2]S(C)=O,351
C-O,CN(C)C[O] + [CH2]OCS(C)=O,375
C-H,[CH2]N(C)COCOCS(C)=O + [H],394
C-H,CN(C)[CH]OCOCS(C)=O + [H],396
C-H,CN(C)CO[CH]OCS(C)=O + [H],406
C-H,CN(C)COCO[CH]S(C)=O + [H],412
C-H,[CH2]S(=O)COCOCN(C)C + [H],426

**CC(=O)OC(O)C(O)C[N+](=O)[O-]**

bond,radicals formed,enthalpy of homolysis (kJ/mol)
C-N,[CH2]C(O)C(O)OC(C)=O + O=[N+][O-],259
C-C,CC(=O)O[CH]O + O=[N+]([O-])C[CH]O,361
C-C,CC(=O)OC(O)[CH]O + [CH2][N+](=O)[O-],365
C-O,CC([O])=O + O=[N+]([O-])CC(O)[CH]O,385
C-H,CC(=O)OC(O)[C](O)C[N+](=O)[O-] + [H],396
C-C,[CH3] + O=[C]OC(O)C(O)C[N+](=O)[O-],404
C-O,CC(=O)OC(O)[CH]C[N+](=O)[O-] + [OH],407
C-H,[CH2]C(=O)OC(O)C(O)C[N+](=O)[O-] + [H],413
C-H,CC(=O)O[C](O)C(O)C[N+](=O)[O-] + [H],414
C-H,CC(=O)OC(O)C(O)[CH][N+](=O)[O-] + [H],418
C-O,C[C]=O + [O]C(O)C(O)C[N+](=O)[O-],421
C-O,CC(=O)O[CH]C(O)C[N+](=O)[O-] + [OH],433
O-H,CC(=O)OC([O])C(O)C[N+](=O)[O-] + [H],460
O-H,CC(=O)OC(O)C([O])C[N+](=O)[O-] + [H],460